Calculated bond dissociation enthalpy by substituent (gas phase, 298.15 K, from a machine-learned potential, ±0.02 eV):

| substituent | molecule | product | bond dissociation enthalpy (eV) |
| --- | --- | --- | --- |
| 4-(trifluoromethyl)phenyl | CCC(N)Cc1ccc(C(F)(F)F)cc1 | CC[CH]N + [CH2]c1ccc(C(F)(F)F)cc1 | 3.138 |
| dimethylamino | CCC(N)CN(C)C | CC[CH]N + [CH2]N(C)C | 3.296 |
| mercapto | CCC(N)CS | CC[CH]N + [CH2]S | 3.379 |
| hydroxy | CCC(N)CO | CC[CH]N + [CH2]O | 3.578 |
| allyl | C=CCCC(N)CC | [CH2]CC=C + CC[CH]N | 3.603 |
| H | CCC(C)N | CC[CH]N + [CH3] | 3.619 |
| trifluoromethyl | CCC(N)CC(F)(F)F | CC[CH]N + [CH2]C(F)(F)F | 3.741 |
| methylsulfonyl | CCC(N)CS(C)(=O)=O | CC[CH]N + [CH2]S(C)(=O)=O | 3.787 |

| substituent | molecule | product | bond dissociation enthalpy (eV) |
| --- | --- | --- | --- |
| methoxycarbonyl | COC(=O)CNCS | COC(=O)C[NH] + [CH2]S | 3.375 |
| mercapto | SCNCS | [CH2]S + [NH]CS | 3.380 |
| formyl | O=CCNCS | [NH]CC=O + [CH2]S | 3.385 |
| methyl | CCNCS | CC[NH] + [CH2]S | 3.394 |
| ethynyl | C#CCNCS | C#CC[NH] + [CH2]S | 3.429 |
| methylsulfonyl | CS(=O)(=O)CNCS | CS(=O)(=O)C[NH] + [CH2]S | 3.437 |
| methoxy | COCNCS | COC[NH] + [CH2]S | 3.464 |
| acetamido | CC(=O)NCNCS | CC(=O)NC[NH] + [CH2]S | 3.490 |

| substituent | molecule | product | bond dissociation enthalpy (eV) |
| --- | --- | --- | --- |
| methylthio | CSc1cnc(SC)cn1 | CSc1[c]nc(SC)cn1 + [H] | 4.661 |
| formyl | CSc1cnc(C=O)cn1 | CSc1[c]nc(C=O)cn1 + [H] | 4.665 |
| mercapto | CSc1cnc(S)cn1 | CSc1[c]nc(S)cn1 + [H] | 4.667 |
| carbamoyl | CSc1cnc(C(N)=O)cn1 | CSc1[c]nc(C(N)=O)cn1 + [H] | 4.672 |
| acetoxy | CSc1cnc(OC(C)=O)cn1 | CSc1[c]nc(OC(C)=O)cn1 + [H] | 4.682 |
| methoxy | COc1cnc(SC)cn1 | COc1cnc(SC)[c]n1 + [H] | 4.683 |
| methylsulfonyl | CSc1cnc(S(C)(=O)=O)cn1 | CSc1[c]nc(S(C)(=O)=O)cn1 + [H] | 4.687 |
| nitro | CSc1cnc([N+](=O)[O-])cn1 | CSc1[c]nc([N+](=O)[O-])cn1 + [H] | 4.704 |